Computed positions (Å) and forces (kcal/mol/Å, ±0.2), one bond to hydrogen stretched or pressed. Atoms in the order of the SMILES, hydrogens last

molecule,bond,relaxed length (Å),length (Å),"force on H, away from its neighbour (kcal/mol/Å)",energy above the relaxed shape (kcal/mol)
CC(C)(C)C(=O)CC(=O)C(=O)O,C3–H18,1.088,1.306,-92.0,12.3
Cc1ccc(/C=C/OC[S@@](C)=O)cc1,C7–H21,1.079,1.294,-97.6,12.8
CC(C)CCOS(C)(=O)=O,C1–H12,1.090,1.199,-61.1,3.7
CN(C)/C=C/[C@@H](O)CCO,O10–H25,0.963,1.059,-79.7,4.3

CC(C)(C)C(=O)CC(=O)C(=O)O

24
positions, forces
C 2.023 -1.519 -0.049 0.9 -0.2 0.3
C 1.143 -0.348 -0.463 -2.6 -4.4 1.0
C 0.388 -0.698 -1.752 -45.2 -62.7 11.8
C 1.995 0.904 -0.682 0.4 0.0 -1.6
C 0.114 -0.086 0.625 -0.9 -0.5 0.5
O -0.083 -0.848 1.545 0.3 0.3 -0.4
C -0.704 1.202 0.553 0.1 0.2 -0.6
C -1.967 1.004 1.332 0.1 -0.4 -0.1
O -2.265 1.588 2.346 -0.2 0.4 0.4
C -2.945 -0.036 0.766 0.0 -0.1 -0.5
O -2.768 -0.576 -0.290 -0.4 0.4 0.7
O -3.999 -0.240 1.548 0.1 -0.4 -0.6
H 2.759 -1.713 -0.831 -0.1 0.0 0.0
H 1.430 -2.418 0.104 -0.3 0.2 -0.1
H 2.551 -1.307 0.879 0.1 0.3 -0.1
H -0.241 0.123 -2.095 -3.0 -3.3 0.6
H 1.112 -0.919 -2.536 -2.2 -3.7 0.5
H -0.375 -1.744 -1.578 53.4 73.9 -12.6
H 2.747 0.697 -1.443 -0.1 0.2 0.0
H 2.515 1.193 0.232 -0.2 -0.3 0.1
H 1.401 1.751 -1.024 -0.2 0.2 -0.1
H -0.134 2.016 1.001 -0.1 -0.1 0.0
H -0.939 1.455 -0.480 0.1 0.0 0.3
H -3.886 0.340 2.318 0.0 0.3 0.5

Cc1ccc(/C=C/OC[S@@](C)=O)cc1

28
positions, forces
C -4.587 2.194 -0.993 -0.1 -0.7 -0.3
C -3.226 1.652 -0.658 -0.6 0.6 -0.6
C -3.076 0.609 0.255 0.1 -0.4 0.5
C -1.820 0.122 0.585 -0.1 -0.6 0.3
C -0.664 0.655 0.007 -0.1 0.6 -0.4
C 0.642 0.088 0.363 -1.4 3.1 -5.2
C 1.710 0.154 -0.439 1.5 34.5 -78.8
O 2.965 -0.325 -0.192 -3.3 3.1 -5.6
C 3.224 -0.827 1.089 -0.4 0.1 2.0
S 2.621 -2.536 1.365 0.2 -0.5 0.5
C 3.617 -3.273 0.071 -0.8 0.0 -0.2
O 3.230 -2.907 2.667 -0.2 0.4 -0.8
C -0.812 1.713 -0.894 -1.4 0.3 0.3
C -2.073 2.195 -1.224 1.2 -0.4 0.3
H -4.964 2.827 -0.189 0.0 0.2 0.3
H -5.304 1.387 -1.139 0.3 0.3 0.1
H -4.557 2.792 -1.902 0.0 0.0 0.0
H -3.954 0.171 0.713 0.1 0.0 0.0
H -1.729 -0.695 1.291 0.0 0.3 -0.2
H 0.692 -0.444 1.304 0.9 -0.2 -0.5
H 1.669 0.697 -1.613 3.3 -41.0 88.5
H 4.303 -0.875 1.223 0.0 0.2 -0.3
H 2.774 -0.218 1.875 0.3 -0.2 -0.2
H 3.339 -2.830 -0.884 0.1 0.0 0.1
H 3.405 -4.338 0.072 0.0 0.1 0.0
H 4.666 -3.094 0.299 0.6 0.1 0.3
H 0.062 2.181 -1.325 -0.1 0.1 0.1
H -2.161 3.016 -1.924 -0.1 0.0 0.0

CC(C)CCOS(C)(=O)=O

24
positions, forces
C -2.113 0.126 0.786 23.4 48.4 -7.6
C -1.115 -1.005 0.573 0.9 2.3 -0.4
C -1.737 -2.348 0.934 -1.1 1.0 0.1
C -0.602 -1.050 -0.865 -0.1 0.0 -0.7
C 0.064 0.217 -1.343 -0.1 0.3 0.1
O 1.185 0.475 -0.454 0.6 0.3 0.1
S 1.936 1.841 -0.715 -0.1 -0.4 -0.3
C 3.158 1.672 0.530 -0.6 0.0 0.5
O 1.065 2.924 -0.393 -0.3 0.1 0.2
O 2.548 1.805 -2.002 0.0 0.0 0.1
H -2.503 0.105 1.804 1.1 1.9 -0.3
H -1.618 1.204 0.611 -25.7 -54.6 9.5
H -2.959 0.025 0.104 0.6 1.9 -0.8
H -0.258 -0.836 1.229 0.2 0.0 0.1
H -2.605 -2.551 0.304 0.0 0.0 -0.1
H -2.069 -2.357 1.972 -0.1 -0.1 0.3
H -1.026 -3.163 0.799 0.4 -0.3 -0.2
H -1.439 -1.248 -1.542 0.1 0.0 0.2
H 0.099 -1.880 -0.979 0.0 -0.1 0.2
H -0.606 1.074 -1.304 0.2 -0.3 -0.1
H 0.452 0.111 -2.354 0.2 -0.3 -0.4
H 3.747 0.785 0.323 0.2 -0.2 -0.1
H 3.773 2.565 0.471 0.2 0.2 -0.1
H 2.666 1.609 1.496 0.1 0.0 -0.3

CN(C)/C=C/[C@@H](O)CCO

25
positions, forces
C -0.189 -2.958 2.078 0.2 -0.7 0.0
N -0.895 -1.797 1.575 0.0 0.3 0.1
C -1.397 -0.912 2.601 0.0 -0.2 0.0
C -0.352 -1.203 0.454 -0.1 0.5 -0.6
C -0.380 0.100 0.123 0.0 -0.6 -0.4
C 0.155 0.580 -1.183 0.9 0.1 0.8
O -0.914 1.010 -2.051 -0.7 0.0 -0.1
C 1.097 1.762 -1.038 0.9 0.1 0.0
C 1.622 2.293 -2.364 -3.3 -1.3 -0.6
O 0.658 3.026 -3.095 -65.0 -40.7 -1.5
H 0.716 -2.687 2.635 -0.2 0.0 0.0
H -0.844 -3.525 2.736 0.2 0.2 0.0
H 0.097 -3.596 1.244 -0.1 0.2 0.2
H -2.149 -0.247 2.181 -0.1 0.0 0.0
H -0.601 -0.300 3.045 -0.1 0.0 0.0
H -1.861 -1.507 3.384 0.1 0.1 -0.1
H 0.116 -1.909 -0.224 0.0 0.1 0.2
H -0.823 0.843 0.773 -0.1 0.2 0.2
H 0.692 -0.241 -1.674 0.0 -0.1 -0.2
H -1.594 0.335 -2.026 -0.7 -0.3 -0.2
H 1.940 1.438 -0.424 0.0 -0.2 0.3
H 0.586 2.567 -0.506 -0.1 0.2 -0.1
H 2.449 2.978 -2.183 0.2 0.6 -0.1
H 2.011 1.458 -2.962 0.2 -0.2 0.3
H -0.223 2.439 -3.095 67.8 41.9 2.0